Heats of reaction, computed (gas phase, 298.15 K, ±3 kJ/mol):

reaction	type	heat of reaction (kJ/mol)
COCNC(=O)C(N)OC + C ⇌ COCN + COCNC(C)=O	exchange of groups with methane	22.6
COCNC(=O)C(N)OC + O ⇌ COC(N)C(=O)O + COCN	hydrolysis of the C(=O)-N bond	33.5
COCNC(=O)C(N)OC + ClCl ⇌ COCNC(=O)C(N)OCCl + Cl	chlorination of a saturated carbon	-133.7
COCNC(=O)C(N)OC + ClCl ⇌ COC(N)C(=O)NCOCCl + Cl	chlorination of a saturated carbon	-124.1
COCNC(=O)C(N)OC(C)=O + ClCl ⇌ CC(=O)OC(N)C(=O)NCOCCl + Cl	chlorination of a saturated carbon	-122.0
COCNC(=O)C(N)OC(C)=O + ClCl ⇌ COCNC(=O)C(N)OC(=O)CCl + Cl	chlorination of a saturated carbon	-91.0
COCNC(=O)C(N)OC(C)=O + O ⇌ CC(=O)OC(N)C(=O)O + COCN	hydrolysis of the C(=O)-N bond	37.4
COCNC(=O)C(N)OC(C)=O + C ⇌ CC(=O)OC(C)N + COCNC=O	exchange of groups with methane	38.4
COCNC(=O)C(N)S + ClCl ⇌ NC(S)C(=O)NCOCCl + Cl	chlorination of a saturated carbon	-133.1
COCNC(=O)C(N)S + O ⇌ COCN + NC(S)C(=O)O	hydrolysis of the C(=O)-N bond	27.7
COCNC(=O)C(N)S + C ⇌ CC(N)S + COCNC=O	exchange of groups with methane	41.9
COCNC(=O)C(N)S + ClCl ⇌ COCNC(=O)C(N)(S)Cl + Cl	chlorination of a saturated carbon	-115.5
COCNC(=O)C(N)S(C)(=O)=O + C ⇌ CC(N)S(C)(=O)=O + COCNC=O	exchange of groups with methane	42.0
COCNC(=O)C(N)S(C)(=O)=O + ClCl ⇌ COCNC(=O)C(N)(Cl)S(C)(=O)=O + Cl	chlorination of a saturated carbon	-107.1
COCNC(=O)C(N)S(C)(=O)=O + ClCl ⇌ CS(=O)(=O)C(N)C(=O)NCOCCl + Cl	chlorination of a saturated carbon	-125.2
COCNC(=O)C(N)S(C)(=O)=O + O ⇌ COCN + CS(=O)(=O)C(N)C(=O)O	hydrolysis of the C(=O)-N bond	38.9
COCNC(=O)C(N)SC + C ⇌ COCNC=O + CSC(C)N	exchange of groups with methane	42.4
COCNC(=O)C(N)SC + C ⇌ COCNC(C)=O + CSCN	exchange of groups with methane	22.9
COCNC(=O)C(N)SC + ClCl ⇌ COC(Cl)NC(=O)C(N)SC + Cl	chlorination of a saturated carbon	-134.1
COCNC(=O)C(N)SC + OO ⇌ COCNC(=O)C(N)S(C)=O + O	oxidation of the sulfur atom with hydrogen peroxide	-223.6
COCNC(=O)C(N)c1ccc(OC)cc1 + ClCl ⇌ COCNC(=O)C(N)c1ccc(OC)c(Cl)c1 + Cl	chlorination of the aromatic ring	-121.0
COCNC(=O)C(N)c1ccc(OC)cc1 + ClCl ⇌ COc1ccc(C(N)C(=O)NCOCCl)cc1 + Cl	chlorination of a saturated carbon	-134.3
COCNC(=O)C(N)c1ccc(OC)cc1 + ClCl ⇌ COCNC(=O)C(N)c1ccc(OC)cc1Cl + Cl	chlorination of the aromatic ring	-127.7
COCNC(=O)C(N)c1ccc(OC)cc1 + O[N+](=O)[O-] ⇌ COCNC(=O)C(N)c1ccc(OC)c([N+](=O)[O-])c1 + O	nitration of the aromatic ring with nitric acid	-101.8
COCNC(=O)C(N)c1ccccc1 + ClCl ⇌ COCNC(=O)C(N)(Cl)c1ccccc1 + Cl	chlorination of a saturated carbon	-132.9
COCNC(=O)C(N)c1ccccc1 + ClCl ⇌ COCNC(=O)C(N)c1ccccc1Cl + Cl	chlorination of the aromatic ring	-115.8
COCNC(=O)C(N)c1ccccc1 + O[N+](=O)[O-] ⇌ COCNC(=O)C(N)c1cccc([N+](=O)[O-])c1 + O	nitration of the aromatic ring with nitric acid	-125.6
COCNC(=O)C(N)c1ccccc1 + C ⇌ CC(N)c1ccccc1 + COCNC=O	exchange of groups with methane	49.2
COc1ccc(CNC(=O)C(N)C(C)C)cc1 + O[N+](=O)[O-] ⇌ COc1ccc(CNC(=O)C(N)C(C)C)c([N+](=O)[O-])c1 + O	nitration of the aromatic ring with nitric acid	-121.3
COc1ccc(CNC(=O)C(N)C(C)C)cc1 + ClCl ⇌ COc1ccc(CNC(=O)C(N)C(C)C)cc1Cl + Cl	chlorination of the aromatic ring	-109.4
COc1ccc(CNC(=O)C(N)C(C)C)cc1 + O ⇌ CC(C)C(N)C(=O)O + COc1ccc(CN)cc1	hydrolysis of the C(=O)-N bond	38.2
COc1ccc(CNC(=O)C(N)C(C)C)cc1 + ClCl ⇌ COc1ccc(CNC(=O)C(N)(Cl)C(C)C)cc1 + Cl	chlorination of a saturated carbon	-129.5